**Reaction enthalpies from bond strengths (calculated, gas phase, 298.15 K, bond dissociation enthalpies in kcal/mol, ±0.6 kcal/mol)**

CC(=O)Nc1cc(-c2ccccc2)no1 + chlorine, ClCl → hydrogen chloride, Cl + O=C(CCl)Nc1cc(-c2ccccc2)no1; broken H-C in CC(=O)Nc1cc(-c2ccccc2)no1 97.8, Cl-Cl in chlorine, ClCl 57.8; formed H-Cl in hydrogen chloride, Cl 103.0, C-Cl in O=C(CCl)Nc1cc(-c2ccccc2)no1 78.6; ΔH 155.6 - 181.6 = -26.0 kcal/mol